Reaction enthalpies from bond strengths, calculated (gas phase, 298.15 K, bond dissociation enthalpies in kJ/mol, from a machine-learned potential, ±2 kJ/mol)

CC(=O)Nc1ccc2nc(Cl)[nH]c2c1 + [H][H] -> CC(=O)Nc1ccc2nc[nH]c2c1 + Cl
Broken: C-Cl in CC(=O)Nc1ccc2nc(Cl)[nH]c2c1 413.1, H-H in [H][H] 435.4
Formed: C-H in CC(=O)Nc1ccc2nc[nH]c2c1 484.7, Cl-H in Cl 431.1
ΔH = 848.5 - 915.8 = -67.3 kJ/mol